# Conformers of COC(=O)[C@@]1(Cl)C[C@@H](C)[C@@H]2C[C@@H](C(F)(F)S)NC[C@@H]21, computed (gas phase, atoms numbered as in the SMILES, hydrogens last, machine-learned potential, ±0.4 kJ/mol)

conformer: shape, energy above the lowest (kJ/mol)
1: C1-O2-C3-O4 2°; O2-C3-C5-Cl6 66°; C11-C12-C13-F14 -53°; C12-C13-S16-H33 -38°; C8 on C10 axial; C13 on C12 equatorial; C5 on C19 equatorial, 0.0
2: C1-O2-C3-O4 3°; O2-C3-C5-Cl6 67°; C11-C12-C13-F14 -60°; C12-C13-S16-H33 162°; C8 on C10 axial; C13 on C12 equatorial; C5 on C19 equatorial, 3.2
3: C1-O2-C3-O4 3°; O2-C3-C5-Cl6 71°; C11-C12-C13-F14 70°; C12-C13-S16-H33 -167°; C8 on C10 axial; C13 on C12 equatorial; C5 on C19 equatorial, 11.2
4: C1-O2-C3-O4 2°; O2-C3-C5-Cl6 67°; C11-C12-C13-F14 48°; C12-C13-S16-H33 -66°, 12.3
5: C1-O2-C3-O4 3°; O2-C3-C5-Cl6 70°; C11-C12-C13-F14 -167°; C12-C13-S16-H33 -153°, 12.4